Reaction energies (calculated, isolated molecules, 298.15 K, from a machine-learned potential, ±0.03 eV):

reaction: heat of reaction (eV)
COC(=O)C1CN(C(F)(F)F)CCO1 + ClCl ⇌ O=C(OCCl)C1CN(C(F)(F)F)CCO1 + Cl: -1.163
COC(=O)C1CN(C(F)(F)F)CCO1 + C ⇌ CC1CN(C(F)(F)F)CCO1 + COC=O: 0.162
C#Cc1cnsc1 + ClCl ⇌ C#Cc1csnc1Cl + Cl: -1.217
C#Cc1cnsc1 + O[N+](=O)[O-] ⇌ C#Cc1csnc1[N+](=O)[O-] + O: -0.952
CC(CCC(N)=O)C(=O)O + CO ⇌ COC(=O)C(C)CCC(N)=O + O: -0.226
CC(CCC(N)=O)C(=O)O + C ⇌ CC(C)C(=O)O + CCC(N)=O: 0.202